**Conformers (calculated, isolated molecules, atoms numbered as in the SMILES, hydrogens last, from a machine-learned potential, ±0.1 kcal/mol)**

**C#CC/C=C\N(C)CC(C)=O**

conformer  shape                                                                    ΔE (kcal/mol)
1          C2-C3-C4-C5 101°; C4-C5-N6-C7 164°; C5-N6-C8-C9 -60°; N6-C8-C9-C10 172°  0.00
2          C2-C3-C4-C5 100°; C4-C5-N6-C7 156°; C5-N6-C8-C9 160°; N6-C8-C9-C10 -49°  0.84
3          C2-C3-C4-C5 138°; C4-C5-N6-C7 76°; C5-N6-C8-C9 67°; N6-C8-C9-C10 35°     1.27
4          C2-C3-C4-C5 -110°; C4-C5-N6-C7 -153°; C5-N6-C8-C9 75°; N6-C8-C9-C10 22°  2.07

**C/C=C(/NC)O/N=C/c1nc(C(=O)NC(F)F)co1**

conformer  shape                                                                                             ΔE (kcal/mol)
1          C2-C3-N4-C5 12°; C2-C3-O6-N7 -151°; C3-O6-N7-C8 179°; N7-C8-C9-N10 180°; N10-C11-C12-O13 -180°    0.00
2          C2-C3-N4-C5 -12°; C2-C3-O6-N7 145°; C3-O6-N7-C8 -180°; N7-C8-C9-N10 -180°; N10-C11-C12-O13 179°   0.01
3          C2-C3-N4-C5 124°; C2-C3-O6-N7 120°; C3-O6-N7-C8 174°; N7-C8-C9-N10 179°; N10-C11-C12-O13 179°     2.75
4          C2-C3-N4-C5 -123°; C2-C3-O6-N7 56°; C3-O6-N7-C8 -172°; N7-C8-C9-N10 -177°; N10-C11-C12-O13 180°   2.98
5          C2-C3-N4-C5 -11°; C2-C3-O6-N7 149°; C3-O6-N7-C8 -179°; N7-C8-C9-N10 -179°; N10-C11-C12-O13 -180°  4.39

**C/C=C(/NC)O/N=C\c1nc(C(=O)NC(F)F)co1**

conformer  shape                                                                                            ΔE (kcal/mol)
1          C2-C3-N4-C5 13°; C2-C3-O6-N7 -148°; C3-O6-N7-C8 177°; N7-C8-C9-N10 179°; N10-C11-C12-O13 -179°   0.00
2          C2-C3-N4-C5 13°; C2-C3-O6-N7 -154°; C3-O6-N7-C8 175°; N7-C8-C9-N10 -2°; N10-C11-C12-O13 -179°    0.01
3          C2-C3-N4-C5 7°; C2-C3-O6-N7 105°; C3-O6-N7-C8 -179°; N7-C8-C9-N10 177°; N10-C11-C12-O13 179°     1.63
4          C2-C3-N4-C5 -124°; C2-C3-O6-N7 59°; C3-O6-N7-C8 -174°; N7-C8-C9-N10 180°; N10-C11-C12-O13 -179°  3.28
5          C2-C3-N4-C5 -124°; C2-C3-O6-N7 57°; C3-O6-N7-C8 -174°; N7-C8-C9-N10 -3°; N10-C11-C12-O13 180°    3.60

**C/C=C(\NC)O/N=C\c1nc(C(=O)NC(F)F)co1**

conformer  shape                                                                                            ΔE (kcal/mol)
1          C2-C3-N4-C5 126°; C2-C3-O6-N7 -22°; C3-O6-N7-C8 176°; N7-C8-C9-N10 -180°; N10-C11-C12-O13 -180°  0.00
2          C2-C3-N4-C5 -68°; C2-C3-O6-N7 133°; C3-O6-N7-C8 -176°; N7-C8-C9-N10 178°; N10-C11-C12-O13 -180°  0.08
3          C2-C3-N4-C5 70°; C2-C3-O6-N7 20°; C3-O6-N7-C8 -173°; N7-C8-C9-N10 179°; N10-C11-C12-O13 -180°    0.37
4          C2-C3-N4-C5 130°; C2-C3-O6-N7 123°; C3-O6-N7-C8 178°; N7-C8-C9-N10 -178°; N10-C11-C12-O13 -179°  0.47
5          C2-C3-N4-C5 -69°; C2-C3-O6-N7 136°; C3-O6-N7-C8 -177°; N7-C8-C9-N10 -1°; N10-C11-C12-O13 179°    0.54

**C/C(O)=C/c1ccc(N)cc1**

conformer  shape                                                   ΔE (kcal/mol)
1          C1-C2-O3-H15 174°; C2-C4-C5-C6 136°; C7-C8-N9-H19 -27°  0.00
2          C1-C2-O3-H15 0°; C2-C4-C5-C6 180°; C7-C8-N9-H19 28°     1.72

**C/C(O)=C\c1ccc(N)cc1**

conformer  shape                                                    ΔE (kcal/mol)
1          C1-C2-O3-H15 178°; C2-C4-C5-C6 -42°; C7-C8-N9-H19 -26°   0.00
2          C1-C2-O3-H15 -178°; C2-C4-C5-C6 42°; C7-C8-N9-H19 -156°  0.02
3          C1-C2-O3-H15 -6°; C2-C4-C5-C6 140°; C7-C8-N9-H19 -156°   1.57